Relaxed molecules: calculated positions (Å); atoms in the order of the SMILES, hydrogens last

22
C7H11NO3
O -1.36 -0.67 0.47
C -0.45 0.08 0.27
C 0.40 0.77 1.31
C 0.25 0.14 2.67
C 1.35 0.33 3.68
C 1.15 -1.01 3.03
O -0.02 0.47 -0.97
N -0.81 -0.06 -2.01
C -0.36 0.30 -3.14
C -1.08 -0.16 -4.35
O -2.20 -0.96 -4.07
H 1.44 0.76 0.98
H 0.09 1.82 1.33
H -0.76 0.09 3.04
H 2.21 0.91 3.37
H 1.07 0.44 4.71
H 1.87 -1.33 2.29
H 0.73 -1.81 3.62
H 0.53 0.93 -3.23
H -0.38 -0.72 -4.98
H -1.39 0.72 -4.93
H -2.27 -1.04 -3.11

Bonds of each atom but hydrogen, with their lengths:
O1: C2 1.20
C2: O1 1.20, C3 1.51, O7 1.37
C3: C2 1.51, C4 1.51, H12 1.09, H13 1.09
C4: C3 1.51, C5 1.51, C6 1.50, H14 1.08
C5: C4 1.51, C6 1.50, H15 1.08, H16 1.07
C6: C4 1.50, C5 1.50, H17 1.08, H18 1.08
O7: C2 1.37, N8 1.41
N8: O7 1.41, C9 1.27
C9: N8 1.27, C10 1.48, H19 1.09
C10: C9 1.48, O11 1.40, H20 1.10, H21 1.10
O11: C10 1.40, H22 0.97

Double bonds: O1=C2, N8=C9

SMILES: O=C(CC1CC1)O/N=C/CO

20
C9H8O3
C -0.33 1.91 -0.01
C 0.19 0.68 -0.09
C 0.22 -0.13 -1.32
C -0.75 -0.39 -2.21
C -2.16 0.02 -2.15
O -2.67 0.87 -1.45
O -2.89 -0.71 -3.03
C 0.87 0.06 1.04
C 1.38 -1.19 1.24
C 1.91 -1.21 2.57
C 1.70 0.03 3.07
O 1.07 0.81 2.16
H -0.27 2.47 0.91
H -0.81 2.36 -0.86
H 1.17 -0.60 -1.52
H -0.51 -1.02 -3.05
H -3.80 -0.40 -2.93
H 1.35 -2.01 0.54
H 2.39 -2.03 3.07
H 1.92 0.49 4.01

Bonds of each atom but hydrogen, with their lengths:
C1: C2 1.34, H13 1.08, H14 1.07
C2: C1 1.34, C3 1.47, C8 1.46
C3: C2 1.47, C4 1.34, H15 1.08
C4: C3 1.34, C5 1.47, H16 1.08
C5: C4 1.47, O6 1.21, O7 1.36
O6: C5 1.21
O7: C5 1.36, H17 0.97
C8: C2 1.46, C9 1.36, O12 1.36
C9: C8 1.36, C10 1.43, H18 1.08
C10: C9 1.43, C11 1.35, H19 1.07
C11: C10 1.35, O12 1.35, H20 1.07
O12: C8 1.36, C11 1.35

Double bonds: C1=C2, C3=C4, C5=O6
Aromatic bonds: C8:C9, C8:O12, C9:C10, C10:C11, C11:O12

SMILES: C=C(/C=C\C(=O)O)c1ccco1

8
CH5NO
N -0.62 0.88 0.20
C 0.15 -0.09 -0.52
O 0.38 -1.33 0.15
H -0.12 1.23 1.00
H -1.49 0.48 0.51
H -0.38 -0.37 -1.42
H 1.10 0.36 -0.80
H 0.98 -1.16 0.88

Bonds of each atom but hydrogen, with their lengths:
N1: C2 1.43, H4 1.01, H5 1.01
C2: N1 1.43, O3 1.43, H6 1.08, H7 1.09
O3: C2 1.43, H8 0.96

SMILES: NCO

29
C12H15FO
C -2.27 0.19 -0.16
C -1.86 -0.12 -1.60
C -2.59 -1.37 -2.10
C -0.36 -0.32 -1.69
C 0.45 0.94 -1.45
O 0.00 2.05 -1.64
C 1.85 0.75 -0.91
C 1.76 0.46 0.57
C 2.12 -0.79 1.09
C 1.99 -1.06 2.45
C 1.51 -0.07 3.28
F 1.38 -0.32 4.59
C 1.14 1.18 2.80
C 1.27 1.43 1.44
H -1.77 1.09 0.20
H -2.01 -0.63 0.50
H -3.34 0.35 -0.09
H -2.13 0.72 -2.23
H -3.67 -1.24 -2.04
H -2.32 -2.24 -1.49
H -2.33 -1.59 -3.13
H -0.02 -1.09 -1.00
H -0.08 -0.66 -2.70
H 2.34 -0.09 -1.42
H 2.42 1.66 -1.09
H 2.50 -1.55 0.43
H 2.27 -2.02 2.86
H 0.77 1.93 3.48
H 0.99 2.40 1.04

Bonds of each atom but hydrogen, with their lengths:
C1: C2 1.53, H15 1.09, H16 1.08, H17 1.08
C2: C1 1.53, C3 1.53, C4 1.52, H18 1.08
C3: C2 1.53, H19 1.09, H20 1.10, H21 1.08
C4: C2 1.52, C5 1.52, H22 1.09, H23 1.10
C5: C4 1.52, O6 1.21, C7 1.51
O6: C5 1.21
C7: C5 1.51, C8 1.51, H24 1.10, H25 1.09
C8: C7 1.51, C9 1.40, C14 1.39
C9: C8 1.40, C10 1.39, H26 1.08
C10: C9 1.39, C11 1.38, H27 1.08
C11: C10 1.38, F12 1.34, C13 1.39
F12: C11 1.34
C13: C11 1.39, C14 1.39, H28 1.08
C14: C8 1.39, C13 1.39, H29 1.09

Double bond: C5=O6
Aromatic bonds: C8:C9, C8:C14, C9:C10, C10:C11, C11:C13, C13:C14

SMILES: CC(C)CC(=O)Cc1ccc(F)cc1

22
C11H8N2S
N 1.31 0.31 5.02
C 0.34 0.51 4.42
C -0.88 0.78 3.65
C -0.80 0.28 2.23
C -1.59 -0.67 1.65
C -1.27 -0.89 0.28
C -0.23 -0.11 -0.15
C 0.38 -0.08 -1.48
C 1.69 0.36 -1.68
C 2.21 0.37 -2.97
N 1.54 -0.02 -4.05
C 0.28 -0.43 -3.85
C -0.33 -0.48 -2.61
S 0.35 0.90 1.12
H -1.07 1.85 3.67
H -1.71 0.29 4.14
H -2.38 -1.19 2.18
H -1.77 -1.61 -0.34
H 2.31 0.67 -0.85
H 3.23 0.71 -3.13
H -0.26 -0.74 -4.73
H -1.36 -0.80 -2.53

Bonds of each atom but hydrogen, with their lengths:
N1: C2 1.16
C2: N1 1.16, C3 1.47
C3: C2 1.47, C4 1.51, H15 1.09, H16 1.08
C4: C3 1.51, C5 1.36, S14 1.71
C5: C4 1.36, C6 1.42, H17 1.08
C6: C5 1.42, C7 1.37, H18 1.07
C7: C6 1.37, C8 1.46, S14 1.72
C8: C7 1.46, C9 1.40, C13 1.39
C9: C8 1.40, C10 1.39, H19 1.08
C10: C9 1.39, N11 1.33, H20 1.09
N11: C10 1.33, C12 1.34
C12: N11 1.34, C13 1.38, H21 1.08
C13: C8 1.39, C12 1.38, H22 1.08
S14: C4 1.71, C7 1.72

Triple bond: N1#C2
Aromatic bonds: C4:C5, C4:S14, C5:C6, C6:C7, C7:S14, C8:C9, C8:C13, C9:C10, C10:N11, N11:C12, C12:C13

SMILES: N#CCc1ccc(-c2ccncc2)s1

18
C9H8O
C 2.41 -1.01 0.70
C 1.32 -0.58 0.38
C 0.05 -0.07 0.00
C -0.92 -0.87 -0.52
C -0.79 -2.29 -0.74
C -1.78 -3.03 -1.25
C -0.26 1.39 0.16
O -1.34 1.83 -0.16
C 0.80 2.26 0.74
C 0.57 3.56 0.92
H 3.36 -1.38 0.99
H -1.85 -0.39 -0.78
H 0.15 -2.76 -0.47
H -1.68 -4.09 -1.42
H -2.73 -2.57 -1.52
H 1.74 1.81 1.00
H 1.33 4.21 1.33
H -0.38 3.99 0.64

Bonds of each atom but hydrogen, with their lengths:
C1: C2 1.21, H11 1.06
C2: C1 1.21, C3 1.42
C3: C2 1.42, C4 1.36, C7 1.50
C4: C3 1.36, C5 1.44, H12 1.08
C5: C4 1.44, C6 1.34, H13 1.09
C6: C5 1.34, H14 1.08, H15 1.09
C7: C3 1.50, O8 1.21, C9 1.49
O8: C7 1.21
C9: C7 1.49, C10 1.33, H16 1.07
C10: C9 1.33, H17 1.08, H18 1.08

Double bonds: C3=C4, C5=C6, C7=O8, C9=C10
Triple bond: C1#C2

SMILES: C#C/C(=C\C=C)C(=O)C=C

27
C11H11NO4
O 0.59 0.48 2.23
C 1.16 1.29 1.54
C 2.33 2.09 1.98
C 2.79 1.93 3.21
N 3.95 2.69 3.67
O 4.48 3.48 2.91
O 4.30 2.48 4.83
O 0.84 1.59 0.28
C -0.28 0.87 -0.27
C 0.16 -0.50 -0.77
C -1.01 -1.21 -1.40
C -1.86 -2.00 -0.63
C -2.96 -2.62 -1.21
C -3.23 -2.45 -2.56
C -2.39 -1.66 -3.34
C -1.29 -1.04 -2.76
H 2.79 2.78 1.29
H 2.39 1.26 3.96
H -1.05 0.77 0.49
H -0.64 1.49 -1.09
H 0.96 -0.37 -1.50
H 0.54 -1.08 0.07
H -1.65 -2.14 0.42
H -3.61 -3.24 -0.60
H -4.09 -2.94 -3.01
H -2.60 -1.53 -4.39
H -0.63 -0.43 -3.37

Bonds of each atom but hydrogen, with their lengths:
O1: C2 1.21
C2: O1 1.21, C3 1.48, O8 1.33
C3: C2 1.48, C4 1.32, H17 1.08
C4: C3 1.32, N5 1.46, H18 1.08
N5: C4 1.46, O6 1.22, O7 1.23
O6: N5 1.22
O7: N5 1.23
O8: C2 1.33, C9 1.44
C9: O8 1.44, C10 1.52, H19 1.09, H20 1.09
C10: C9 1.52, C11 1.51, H21 1.09, H22 1.09
C11: C10 1.51, C12 1.39, C16 1.40
C12: C11 1.39, C13 1.39, H23 1.08
C13: C12 1.39, C14 1.39, H24 1.09
C14: C13 1.39, C15 1.39, H25 1.09
C15: C14 1.39, C16 1.39, H26 1.08
C16: C11 1.40, C15 1.39, H27 1.09

Double bonds: O1=C2, C3=C4, N5=O6
Aromatic bonds: C11:C12, C11:C16, C12:C13, C13:C14, C14:C15, C15:C16

SMILES: O=C(/C=C/[N+](=O)[O-])OCCc1ccccc1

29
C11H16O2
C 2.84 -0.45 -2.29
C 1.76 -0.96 -2.86
C 0.36 -0.72 -2.38
O 0.38 0.15 -1.27
C -0.84 0.68 -0.96
C -1.16 1.06 0.28
C -0.27 0.90 1.47
C 0.01 2.24 2.20
C -1.15 1.93 3.16
C -1.04 0.45 2.74
C -0.25 -2.09 -2.02
C -0.15 -2.52 -0.59
O -0.73 -2.77 -2.89
H 3.83 -0.66 -2.68
H 2.77 0.19 -1.42
H 1.83 -1.60 -3.73
H -0.25 -0.31 -3.19
H -1.52 0.81 -1.80
H -2.12 1.53 0.41
H 0.61 0.31 1.20
H -0.05 3.15 1.60
H 0.97 2.21 2.71
H -1.01 2.16 4.22
H -2.08 2.37 2.83
H -1.97 -0.11 2.58
H -0.39 -0.12 3.41
H -0.80 -1.89 0.03
H -0.45 -3.56 -0.50
H 0.87 -2.38 -0.22

Bonds of each atom but hydrogen, with their lengths:
C1: C2 1.32, H14 1.08, H15 1.08
C2: C1 1.32, C3 1.50, H16 1.08
C3: C2 1.50, O4 1.41, C11 1.54, H17 1.09
O4: C3 1.41, C5 1.37
C5: O4 1.37, C6 1.34, H18 1.09
C6: C5 1.34, C7 1.49, H19 1.08
C7: C6 1.49, C8 1.55, C10 1.55, H20 1.09
C8: C7 1.55, C9 1.54, H21 1.09, H22 1.09
C9: C8 1.54, C10 1.54, H23 1.09, H24 1.08
C10: C7 1.55, C9 1.54, H25 1.10, H26 1.09
C11: C3 1.54, C12 1.50, O13 1.20
C12: C11 1.50, H27 1.10, H28 1.09, H29 1.09
O13: C11 1.20

Double bonds: C1=C2, C5=C6, C11=O13

SMILES: C=C[C@H](O/C=C\C1CCC1)C(C)=O